Computed conformers of C=C[C@@H](C[C@H](C=C)C(C)C)C(=O)OC (isolated molecules, atoms numbered as in the SMILES, hydrogens last, ±0.1 kcal/mol):

{"conformer": "1", "shape": "C1-C2-C3-C4 120°; C2-C3-C4-C5 -65°; C3-C4-C5-C6 -60°; C4-C5-C6-C7 119°; C4-C5-C8-C9 -179°", "relative_energy_kcal_per_mol": 0.00}
{"conformer": "2", "shape": "C1-C2-C3-C4 127°; C2-C3-C4-C5 -64°; C3-C4-C5-C6 -59°; C4-C5-C6-C7 117°; C4-C5-C8-C9 180°", "relative_energy_kcal_per_mol": 0.03}
{"conformer": "3", "shape": "C1-C2-C3-C4 117°; C2-C3-C4-C5 -65°; C3-C4-C5-C6 -60°; C4-C5-C6-C7 119°; C4-C5-C8-C9 -180°", "relative_energy_kcal_per_mol": 0.03}
{"conformer": "4", "shape": "C1-C2-C3-C4 120°; C2-C3-C4-C5 175°; C3-C4-C5-C6 -180°; C4-C5-C6-C7 117°; C4-C5-C8-C9 59°", "relative_energy_kcal_per_mol": 0.42}
{"conformer": "5", "shape": "C1-C2-C3-C4 120°; C2-C3-C4-C5 -178°; C3-C4-C5-C6 -81°; C4-C5-C6-C7 124°; C4-C5-C8-C9 64°", "relative_energy_kcal_per_mol": 0.67}